A distorted molecule, calculated positions (Å) and forces (eV/Å, ±0.009). Atoms in the order of the SMILES, hydrogens last

## CC(=O)NCC(=O)NCO

Energy above the relaxed shape: 0.23 eV

Positions:
C1 1.75 0.19 2.47
C2 1.07 0.71 1.29
O3 0.20 1.54 1.31
N4 1.54 0.21 0.10
C5 1.01 0.63 -1.19
C6 -0.26 -0.15 -1.51
O7 -0.34 -1.02 -2.36
N8 -1.37 0.26 -0.81
C9 -2.56 -0.48 -0.90
O10 -2.43 -1.84 -0.48
H11 2.44 -0.63 2.31
H12 0.98 -0.12 3.21
H13 2.31 1.02 2.95
H14 2.20 -0.53 0.12
H15 1.71 0.42 -1.97
H16 0.86 1.71 -1.15
H17 -1.17 0.87 -0.04
H18 -2.89 -0.47 -1.98
H19 -3.34 -0.07 -0.30
H20 -1.83 -2.27 -1.14

Forces:
C1 0.08 0.32 2.45
C2 1.15 -0.96 -1.77
O3 -1.25 1.10 0.24
N4 -0.26 0.43 0.09
C5 -0.15 -0.23 0.29
C6 -1.21 0.91 0.08
O7 0.44 -0.35 -0.13
N8 1.40 0.23 -0.06
C9 -0.49 -1.67 -1.97
O10 0.46 0.17 -0.53
H11 -0.06 -0.08 -0.20
H12 0.65 0.15 -0.58
H13 -0.41 -0.59 -0.37
H14 0.30 -0.37 -0.01
H15 0.39 -0.20 -0.16
H16 -0.33 -0.06 0.03
H17 -0.12 0.25 0.48
H18 0.25 -0.01 1.12
H19 -0.32 0.49 0.51
H20 -0.52 0.47 0.52